**Bond dissociation enthalpy by substituent (computed, gas phase, 298.15 K, from a machine-learned potential, ±0.02 eV)**

{"substituent": "allyl", "molecule": "C=CCCC[N+](C)(C)[O-]", "product": "[CH2][N+](C)([O-])CCCC=C + [H]", "bond_dissociation_enthalpy_ev": 4.401}
{"substituent": "dimethylphosphino", "molecule": "CP(C)CC[N+](C)(C)[O-]", "product": "[CH2][N+](C)([O-])CCP(C)C + [H]", "bond_dissociation_enthalpy_ev": 4.414}
{"substituent": "chloromethyl", "molecule": "C[N+](C)([O-])CCCCl", "product": "[CH2][N+](C)([O-])CCCCl + [H]", "bond_dissociation_enthalpy_ev": 4.423}
{"substituent": "4-cyanophenyl", "molecule": "C[N+](C)([O-])CCc1ccc(C#N)cc1", "product": "[CH2][N+](C)([O-])CCc1ccc(C#N)cc1 + [H]", "bond_dissociation_enthalpy_ev": 4.424}
{"substituent": "2-furyl", "molecule": "C[N+](C)([O-])CCc1ccco1", "product": "[CH2][N+](C)([O-])CCc1ccco1 + [H]", "bond_dissociation_enthalpy_ev": 4.433}
{"substituent": "mercapto", "molecule": "C[N+](C)([O-])CCS", "product": "[CH2][N+](C)([O-])CCS + [H]", "bond_dissociation_enthalpy_ev": 4.437}
{"substituent": "hydroxy", "molecule": "C[N+](C)([O-])CCO", "product": "[CH2][N+](C)([O-])CCO + [H]", "bond_dissociation_enthalpy_ev": 4.454}
{"substituent": "amino", "molecule": "C[N+](C)([O-])CCN", "product": "[CH2][N+](C)([O-])CCN + [H]", "bond_dissociation_enthalpy_ev": 4.456}
{"substituent": "hydroxymethyl", "molecule": "C[N+](C)([O-])CCCO", "product": "[CH2][N+](C)([O-])CCCO + [H]", "bond_dissociation_enthalpy_ev": 4.465}
{"substituent": "methylsulfinyl", "molecule": "CS(=O)CC[N+](C)(C)[O-]", "product": "[CH2][N+](C)([O-])CCS(C)=O + [H]", "bond_dissociation_enthalpy_ev": 4.465}
{"substituent": "nitro", "molecule": "C[N+](C)([O-])CC[N+](=O)[O-]", "product": "[CH2][N+](C)([O-])CC[N+](=O)[O-] + [H]", "bond_dissociation_enthalpy_ev": 4.476}
{"substituent": "silyl", "molecule": "C[N+](C)([O-])CC[SiH3]", "product": "[CH2][N+](C)([O-])CC[SiH3] + [H]", "bond_dissociation_enthalpy_ev": 4.509}

{"substituent": "H", "molecule": "CC(C)c1ccncn1", "product": "CC(C)c1[c]cncn1 + [H]", "bond_dissociation_enthalpy_ev": 4.935}
{"substituent": "ethyl", "molecule": "CCc1nccc(C(C)C)n1", "product": "CCc1nc[c]c(C(C)C)n1 + [H]", "bond_dissociation_enthalpy_ev": 4.953}
{"substituent": "benzyl", "molecule": "CC(C)c1ccnc(Cc2ccccc2)n1", "product": "CC(C)c1[c]cnc(Cc2ccccc2)n1 + [H]", "bond_dissociation_enthalpy_ev": 4.954}
{"substituent": "methoxycarbonyl", "molecule": "COC(=O)c1nccc(C(C)C)n1", "product": "COC(=O)c1nc[c]c(C(C)C)n1 + [H]", "bond_dissociation_enthalpy_ev": 4.955}
{"substituent": "aminomethyl", "molecule": "CC(C)c1ccnc(CN)n1", "product": "CC(C)c1[c]cnc(CN)n1 + [H]", "bond_dissociation_enthalpy_ev": 4.958}
{"substituent": "formyl", "molecule": "CC(C)c1ccnc(C=O)n1", "product": "CC(C)c1[c]cnc(C=O)n1 + [H]", "bond_dissociation_enthalpy_ev": 4.959}
{"substituent": "methylthio", "molecule": "CSc1nccc(C(C)C)n1", "product": "CSc1nc[c]c(C(C)C)n1 + [H]", "bond_dissociation_enthalpy_ev": 4.979}
{"substituent": "chloro", "molecule": "CC(C)c1ccnc(Cl)n1", "product": "CC(C)c1[c]cnc(Cl)n1 + [H]", "bond_dissociation_enthalpy_ev": 4.992}
{"substituent": "dimethylamino", "molecule": "CC(C)c1ccnc(N(C)C)n1", "product": "CC(C)c1[c]cnc(N(C)C)n1 + [H]", "bond_dissociation_enthalpy_ev": 5.006}
{"substituent": "methoxy", "molecule": "COc1nccc(C(C)C)n1", "product": "COc1nc[c]c(C(C)C)n1 + [H]", "bond_dissociation_enthalpy_ev": 5.010}